Relaxed molecules: calculated positions (Å); atoms in the order of the SMILES, hydrogens last

C=CO[C@H](C=C)C(=C)C

21
C=CO[C@H](C=C)C(=C)C
C -2.229 0.880 -1.638
C -2.122 -0.207 -0.874
O -1.095 -0.569 -0.065
C -0.041 0.372 0.112
C 0.961 0.332 -1.010
C 0.963 -0.554 -2.001
C 0.623 0.056 1.431
C 0.809 1.024 2.329
C 1.080 -1.356 1.635
H -1.449 1.620 -1.734
H -3.135 1.018 -2.204
H -2.906 -0.948 -0.828
H -0.472 1.376 0.177
H 1.736 1.088 -0.947
H 1.728 -0.532 -2.763
H 0.196 -1.312 -2.074
H 0.457 2.031 2.152
H 1.319 0.830 3.263
H 1.541 -1.472 2.613
H 1.800 -1.642 0.868
H 0.237 -2.041 1.557

Double bonds: C1=C2, C5=C6, C7=C8

C4 [C@H]: H13, C5, C7 anticlockwise seen from O3

C=C/C=C\N[C@H](C=C)C1CCC1

29
C=C/C=C\N[C@H](C=C)C1CCC1
C -4.442 2.096 -0.356
C -3.210 1.578 -0.247
C -2.020 2.161 -0.830
C -0.775 1.654 -0.721
N -0.387 0.545 0.006
C 0.808 -0.176 -0.388
C 0.656 -1.013 -1.632
C -0.463 -1.128 -2.347
C 1.283 -1.032 0.771
C 2.680 -1.688 0.676
C 2.873 -1.380 2.177
C 1.749 -0.326 2.061
H -5.295 1.616 0.098
H -4.615 3.014 -0.902
H -3.099 0.659 0.321
H -2.134 3.078 -1.391
H 0.050 2.163 -1.203
H -1.138 -0.055 0.308
H 1.582 0.578 -0.573
H 1.542 -1.562 -1.934
H -1.360 -0.582 -2.091
H -0.500 -1.766 -3.219
H 0.526 -1.790 0.996
H 2.740 -2.724 0.351
H 3.347 -1.082 0.061
H 3.854 -1.043 2.503
H 2.564 -2.222 2.795
H 1.039 -0.238 2.880
H 2.147 0.662 1.830

Double bonds: C1=C2, C3=C4, C7=C8

C6 [C@H]: H19, C7, C9 anticlockwise seen from N5
C3=C4 Z: C2 and N5 on the same side

CC#C[C@H]1C=CCC[C@H]1c1ccccc1

31
CC#C[C@H]1C=CCC[C@H]1c1ccccc1
C 3.086 -1.978 -1.216
C 2.124 -0.881 -1.160
C 1.330 0.025 -1.097
C 0.344 1.109 -1.029
C -0.124 1.481 -2.418
C -1.337 1.183 -2.884
C -2.362 0.415 -2.103
C -1.754 -0.249 -0.873
C -0.866 0.747 -0.134
C -0.431 0.313 1.242
C -0.197 1.278 2.221
C 0.237 0.921 3.493
C 0.442 -0.418 3.806
C 0.210 -1.390 2.839
C -0.221 -1.027 1.568
H 4.106 -1.599 -1.175
H 2.944 -2.654 -0.376
H 2.972 -2.549 -2.137
H 0.838 1.978 -0.586
H 0.587 2.004 -3.045
H -1.607 1.502 -3.884
H -3.168 1.092 -1.800
H -2.824 -0.333 -2.749
H -2.535 -0.621 -0.211
H -1.151 -1.105 -1.185
H -1.435 1.677 -0.020
H -0.362 2.323 1.984
H 0.408 1.686 4.237
H 0.774 -0.701 4.794
H 0.364 -2.433 3.076
H -0.390 -1.794 0.825

Double bond: C5=C6
Triple bond: C2#C3
Aromatic bonds: C10:C11, C10:C15, C11:C12, C12:C13, C13:C14, C14:C15

C#C/C=C/[C@H]1C[C@@H]1F

15
C#C/C=C/[C@H]1C[C@@H]1F
C -0.029 2.398 3.014
C 0.106 1.545 2.169
C 0.264 0.516 1.196
C 0.288 0.754 -0.123
C 0.405 -0.285 -1.164
C 0.203 -1.758 -0.874
C -0.823 -1.000 -1.635
F -0.932 -1.253 -2.971
H -0.147 3.153 3.750
H 0.374 -0.494 1.571
H 0.194 1.778 -0.469
H 1.104 -0.072 -1.962
H 0.812 -2.441 -1.445
H -0.041 -2.076 0.128
H -1.776 -0.767 -1.185

Double bond: C3=C4
Triple bond: C1#C2

C3=C4 E: C2 and C5 on opposite sides